Computed conformers (gas phase, atoms numbered as in the SMILES, hydrogens last, ±0.4 kJ/mol):

C=CCSSCc1ccc(N)cc1:

conformer	shape	ΔE (kJ/mol)
1	C1-C2-C3-S4 117°; C2-C3-S4-S5 -60°; C3-S4-S5-C6 -89°; S4-S5-C6-C7 61°; S5-C6-C7-C8 73°	0.0
2	C1-C2-C3-S4 -111°; C2-C3-S4-S5 -174°; C3-S4-S5-C6 -89°; S4-S5-C6-C7 56°; S5-C6-C7-C8 76°	3.3
3	C1-C2-C3-S4 -108°; C2-C3-S4-S5 -163°; C3-S4-S5-C6 90°; S4-S5-C6-C7 -58°; S5-C6-C7-C8 98°	4.1
4	C1-C2-C3-S4 107°; C2-C3-S4-S5 162°; C3-S4-S5-C6 -90°; S4-S5-C6-C7 59°; S5-C6-C7-C8 -99°	4.3
5	C1-C2-C3-S4 -111°; C2-C3-S4-S5 65°; C3-S4-S5-C6 -93°; S4-S5-C6-C7 178°; S5-C6-C7-C8 -86°	6.0

CC(=O)[C@@H]1CC[C@@H](C[C@]2(N(C)C)CC[C@@H](/C=N/O)CC2)NC1:

conformer	shape	ΔE (kJ/mol)
1	C1-C2-C4-C5 -59°; C6-C7-C8-C9 -94°; C7-C8-C9-N10 60°; C8-C9-N10-C11 68°; C14-C15-C16-N17 -114°	0.0
2	C1-C2-C4-C5 -65°; C6-C7-C8-C9 -167°; C7-C8-C9-N10 -58°; C8-C9-N10-C11 -67°; C14-C15-C16-N17 -3°; hydrogen bond N21-H···N10 2.22 Å	2.2
3	C1-C2-C4-C5 -90°; C6-C7-C8-C9 -65°; C7-C8-C9-N10 -42°; C8-C9-N10-C11 172°; C14-C15-C16-N17 3°	2.9
4	C1-C2-C4-C5 -88°; C6-C7-C8-C9 -165°; C7-C8-C9-N10 -56°; C8-C9-N10-C11 -68°; C14-C15-C16-N17 -119°; hydrogen bond N21-H···N10 2.24 Å	3.3
5	C1-C2-C4-C5 -146°; C6-C7-C8-C9 -147°; C7-C8-C9-N10 61°; C8-C9-N10-C11 -146°; C14-C15-C16-N17 -119°	8.8